## Conformers, computed (gas phase, atoms numbered as in the SMILES, hydrogens last, machine-learned potential, ±0.004 eV)

### C=C[C@@H](S/C=C/c1ccncc1)C1CC1

| conformer | shape | relative energy (eV) |
| --- | --- | --- |
| 1 | C1-C2-C3-S4 115°; C2-C3-S4-C5 -60°; C3-S4-C5-C6 -157°; C5-C6-C7-C8 -173°; C2-C3-C13-C14 87° | 0.000 |
| 2 | C1-C2-C3-S4 -123°; C2-C3-S4-C5 63°; C3-S4-C5-C6 156°; C5-C6-C7-C8 173°; C2-C3-C13-C14 153° | 0.015 |
| 3 | C1-C2-C3-S4 119°; C2-C3-S4-C5 -55°; C3-S4-C5-C6 157°; C5-C6-C7-C8 166°; C2-C3-C13-C14 87° | 0.022 |
| 4 | C1-C2-C3-S4 115°; C2-C3-S4-C5 -65°; C3-S4-C5-C6 -156°; C5-C6-C7-C8 8°; C2-C3-C13-C14 31° | 0.034 |
| 5 | C1-C2-C3-S4 -123°; C2-C3-S4-C5 -163°; C3-S4-C5-C6 -155°; C5-C6-C7-C8 -9°; C2-C3-C13-C14 150° | 0.070 |

### C=C[C@@H](S/C=C\c1ccncc1)C1CC1

| conformer | shape | relative energy (eV) |
| --- | --- | --- |
| 1 | C1-C2-C3-S4 118°; C2-C3-S4-C5 -59°; C3-S4-C5-C6 -172°; C5-C6-C7-C8 -10°; C2-C3-C13-C14 158° | 0.000 |
| 2 | C1-C2-C3-S4 117°; C2-C3-S4-C5 -61°; C3-S4-C5-C6 176°; C5-C6-C7-C8 12°; C2-C3-C13-C14 87° | 0.005 |
| 3 | C1-C2-C3-S4 -124°; C2-C3-S4-C5 62°; C3-S4-C5-C6 166°; C5-C6-C7-C8 16°; C2-C3-C13-C14 83° | 0.021 |
| 4 | C1-C2-C3-S4 117°; C2-C3-S4-C5 -65°; C3-S4-C5-C6 180°; C5-C6-C7-C8 12°; C2-C3-C13-C14 -85° | 0.079 |
| 5 | C1-C2-C3-S4 117°; C2-C3-S4-C5 -56°; C3-S4-C5-C6 -46°; C5-C6-C7-C8 148°; C2-C3-C13-C14 88° | 0.086 |

### C=Cc1ccnc(-c2ccc(N)cc2)n1

| conformer | shape | relative energy (eV) |
| --- | --- | --- |
| 1 | C1-C2-C3-C4 180°; N6-C7-C8-C9 0°; C10-C11-N12-H23 -26° | 0.000 |
| 2 | C1-C2-C3-C4 2°; N6-C7-C8-C9 -179°; C10-C11-N12-H23 26° | 0.028 |

### CCc1cccc2cccc(O)c12

| conformer | shape | relative energy (eV) |
| --- | --- | --- |
| 1 | C1-C2-C3-C4 99°; C10-C11-O12-H25 0° | 0.000 |
| 2 | C1-C2-C3-C4 0°; C10-C11-O12-H25 0° | 0.041 |
| 3 | C1-C2-C3-C4 102°; C10-C11-O12-H25 179° | 0.080 |

### CC(=O)Oc1cccc(/C=C/C2CCC2)c1

| conformer | shape | relative energy (eV) |
| --- | --- | --- |
| 1 | C1-C2-O4-C5 -179°; C2-O4-C5-C6 128°; C8-C9-C10-C11 -160°; C10-C11-C12-C13 130° | 0.000 |
| 2 | C1-C2-O4-C5 179°; C2-O4-C5-C6 58°; C8-C9-C10-C11 -179°; C10-C11-C12-C13 -128° | 0.005 |
| 3 | C1-C2-O4-C5 -179°; C2-O4-C5-C6 122°; C8-C9-C10-C11 6°; C10-C11-C12-C13 128° | 0.009 |
| 4 | C1-C2-O4-C5 179°; C2-O4-C5-C6 -61°; C8-C9-C10-C11 -10°; C10-C11-C12-C13 129° | 0.011 |
| 5 | C1-C2-O4-C5 178°; C2-O4-C5-C6 62°; C8-C9-C10-C11 169°; C10-C11-C12-C13 11° | 0.025 |